## Electron affinities of radicals, calculated (isolated molecules, 298.15 K, machine-learned potential, ±2 kJ/mol)

radical	anion	electron affinity (kJ/mol)
CCNC(=O)[C](N)OC	CCNC(=O)[C-](N)OC	77.6
CCNC(=O)[C](N)O	CCNC(=O)[C-](N)O	83.1
CCNC(=O)[C](N)SC	CCNC(=O)[C-](N)SC	118.1
CCNC(=O)C([NH])O	CCNC(=O)C([NH-])O	165.7
CCNC(=O)C([NH])OC	CCNC(=O)C([NH-])OC	172.6
CCNC(=O)C(N)[O]	CCNC(=O)C(N)[O-]	253.2
CC[N]C(=O)C(N)OC	CC[N-]C(=O)C(N)OC	284.5
CC[N]C(=O)C(N)SC	CC[N-]C(=O)C(N)SC	286.0
CC[N]C(=O)C(N)O	CC[N-]C(=O)C(N)O	299.6